Electron affinities of radicals (calculated, gas phase, 298.15 K, ±0.5 kcal/mol)

{"radical": "CN(CO)C(=O)[CH]C(F)(F)F", "anion": "CN(CO)C(=O)[CH-]C(F)(F)F", "electron_affinity_kcal_per_mol": 65.5}
{"radical": "CN(C[O])C(=O)CC(F)(F)F", "anion": "CN(C[O-])C(=O)CC(F)(F)F", "electron_affinity_kcal_per_mol": 69.3}